Computed proton affinities of CS(=O)(=O)C(O)C=CC=O (isolated molecules, 298.15 K, machine-learned potential, ±2 kJ/mol)

| ion formed | atom | proton affinity (kJ/mol) |
| --- | --- | --- |
| CS(=O)(=O)C(O)C=CC=[OH+] | O | 810 |
| CS(=O)(=[OH+])C(O)C=CC=O | O | 809 |